Bonds broken and formed, computed (isolated molecules, 298.15 K, bond dissociation enthalpies in kcal/mol, ±0.4 kcal/mol):

CCCSC(C)=O + [H][H] -> CSC(C)=O + CC
Broken: C-C in CCCSC(C)=O 83.8, H-H in [H][H] 104.1
Formed: C-H in CSC(C)=O 95.6, C-H in CC 101.0
ΔH = 187.9 - 196.6 = -8.7 kcal/mol